**Vibrations (calculated, gas phase, harmonic)**

COC(=O)[C@H]1COC(=O)[C@H]1C(F)F, C7H8F2O4:

Vibrational wavenumbers, cm⁻¹: 34, 67, 71, 116, 135, 156, 158, 186, 254, 276, 313, 352, 373, 456, 557, 595, 633, 652, 690, 779, 828, 865, 921, 969, 997, 1032, 1080, 1085, 1123, 1130, 1176, 1186, 1187, 1215, 1234, 1251, 1254, 1288, 1315, 1390, 1401, 1415, 1443, 1483, 1498, 1508, 1532, 1795, 1867, 3060, 3066, 3071, 3137, 3142, 3156, 3166, 3189
Zero-point energy: 408.6 kJ/mol
Entropy at 298.15 K (vibrations below 60 cm^-1 counted as 60): 462.5 J/(mol K)
Rotational constants (GHz): 1.103, 0.677, 0.503

COC(=O)[C@H]1COC(=O)[C@@H]1C(F)F, C7H8F2O4:

Vibrational wavenumbers, cm⁻¹: 20, 46, 73, 102, 139, 145, 162, 192, 218, 273, 302, 340, 367, 494, 540, 583, 648, 688, 736, 759, 785, 898, 918, 968, 1002, 1047, 1074, 1085, 1105, 1148, 1186, 1188, 1206, 1208, 1227, 1252, 1281, 1310, 1360, 1392, 1402, 1423, 1437, 1483, 1498, 1507, 1531, 1795, 1855, 3069, 3071, 3073, 3120, 3131, 3155, 3156, 3189
Zero-point energy: 408.9 kJ/mol
Entropy at 298.15 K (vibrations below 60 cm^-1 counted as 60): 465.6 J/(mol K)
Rotational constants (GHz): 1.198, 0.604, 0.468

C[C@H](N=O)Oc1ccccc1, C8H9NO2:

Vibrational wavenumbers, cm⁻¹: 46, 84, 118, 153, 219, 220, 297, 334, 417, 424, 451, 515, 612, 621, 701, 729, 763, 780, 829, 832, 902, 957, 978, 998, 1017, 1043, 1048, 1106, 1141, 1170, 1188, 1200, 1273, 1295, 1328, 1359, 1378, 1413, 1492, 1493, 1504, 1533, 1611, 1641, 1653, 3041, 3061, 3148, 3158, 3186, 3193, 3206, 3212, 3216
Zero-point energy: 414.4 kJ/mol
Entropy at 298.15 K (vibrations below 60 cm^-1 counted as 60): 411.0 J/(mol K)
Rotational constants (GHz): 2.534, 0.706, 0.629

CS(=O)(=O)COC(=S)Cc1ccc(F)cc1, C10H11FO3S2:

Vibrational wavenumbers, cm⁻¹: 22, 43, 45, 64, 79, 92, 161, 200, 209, 227, 243, 309, 334, 350, 366, 407, 421, 429, 450, 462, 518, 519, 575, 629, 644, 700, 712, 756, 787, 798, 832, 852, 866, 922, 947, 960, 972, 979, 1003, 1035, 1058, 1114, 1137, 1178, 1184, 1214, 1235, 1252, 1268, 1299, 1317, 1324, 1338, 1355, 1365, 1389, 1446, 1450, 1456, 1461, 1481, 1550, 1643, 1656, 3056, 3074, 3083, 3151, 3161, 3162, 3176, 3186, 3199, 3218, 3220
Zero-point energy: 525.0 kJ/mol
Entropy at 298.15 K (vibrations below 60 cm^-1 counted as 60): 528.1 J/(mol K)
Rotational constants (GHz): 0.577, 0.334, 0.253

O=C1C[C@H](S)CN1C(F)(F)F, C5H6F3NOS:

Vibrational wavenumbers, cm⁻¹: 37, 75, 111, 150, 177, 227, 259, 313, 352, 408, 424, 475, 541, 575, 614, 632, 714, 776, 807, 897, 936, 974, 986, 1079, 1121, 1152, 1188, 1217, 1224, 1248, 1276, 1284, 1325, 1338, 1349, 1410, 1468, 1532, 1825, 2694, 3032, 3057, 3079, 3148, 3149
Zero-point energy: 303.0 kJ/mol
Entropy at 298.15 K (vibrations below 60 cm^-1 counted as 60): 423.9 J/(mol K)
Rotational constants (GHz): 1.834, 0.582, 0.488